**Reaction thermochemistry (calculated, gas phase, 298.15 K, ±0.02 to 0.05 eV)**

reaction	type	heat of reaction (eV)
Cc1nc(C(F)(F)F)co1 + nitric acid (O[N+](=O)[O-]) -> Cc1nc(C(F)(F)F)c([N+](=O)[O-])o1 + water (O)	nitration of the aromatic ring with nitric acid	-0.740
Cc1nc(C(F)(F)F)co1 + chlorine (ClCl) -> Cc1nc(C(F)(F)F)c(Cl)o1 + hydrogen chloride (Cl)	chlorination of the aromatic ring	-0.983
O=C1OC(c2ccccc2)CC1C1CC1 + chlorine (ClCl) -> O=C1OC(c2ccccc2)CC1(Cl)C1CC1 + hydrogen chloride (Cl)	chlorination of a saturated carbon	-1.268
O=C1OC(c2ccccc2)CC1C1CC1 + nitric acid (O[N+](=O)[O-]) -> O=C1OC(c2ccc([N+](=O)[O-])cc2)CC1C1CC1 + water (O)	nitration of the aromatic ring with nitric acid	-1.308
FC(F)CCCC(F)F + chlorine (ClCl) -> FC(F)CC(Cl)CC(F)F + hydrogen chloride (Cl)	chlorination of a saturated carbon	-1.302
FC(F)CCCC(F)F + methane (C) -> CCCCC(F)F + FCF	exchange of groups with methane	0.391
NCC(CC(=O)O)Cc1ccc(Cl)cc1 -> CC(CN)Cc1ccc(Cl)cc1 + carbon dioxide (O=C=O)	loss of carbon dioxide	-0.278
NCC(CC(=O)O)Cc1ccc(Cl)cc1 + methane (C) -> propionic acid (CCC(=O)O) + NCCCc1ccc(Cl)cc1	exchange of groups with methane	0.181
CC(C)(C)c1cccc(NC(=O)C[N+](=O)[O-])c1 + chlorine (ClCl) -> CC(C)(C)c1cccc(NC(=O)C[N+](=O)[O-])c1Cl + hydrogen chloride (Cl)	chlorination of the aromatic ring	-1.079
CC(C)(C)c1cccc(NC(=O)C[N+](=O)[O-])c1 + chlorine (ClCl) -> CC(C)(C)c1cccc(NC(=O)C(Cl)[N+](=O)[O-])c1 + hydrogen chloride (Cl)	chlorination of a saturated carbon	-0.949
NNCNc1c(C(N)(F)F)ccc(C(N)=O)c1Br + chlorine (ClCl) -> NNCNc1c(Br)c(C(N)=O)cc(Cl)c1C(N)(F)F + hydrogen chloride (Cl)	chlorination of the aromatic ring	-0.949
NNCNc1c(C(N)(F)F)ccc(C(N)=O)c1Br + nitric acid (O[N+](=O)[O-]) -> NNCNc1c(C(N)(F)F)cc([N+](=O)[O-])c(C(N)=O)c1Br + water (O)	nitration of the aromatic ring with nitric acid	-1.044
O=NCC[N+](=O)[O-] + 3 hydrogen ([H][H]) -> NCCN=O + 2 water (O)	reduction of the nitro group with hydrogen	-4.574
O=NCC[N+](=O)[O-] + chlorine (ClCl) -> O=NC(Cl)C[N+](=O)[O-] + hydrogen chloride (Cl)	chlorination of a saturated carbon	-1.123
C=CC(C)CCOC(C)=O + water (O) -> C=CC(C)CCO + acetic acid (CC(=O)O)	hydrolysis of the C(=O)-O bond	0.188
C=CC(C)CCOC(C)=O + methane (C) -> propene (C=CC) + CCCCOC(C)=O	exchange of groups with methane	0.183